Bonds broken and formed, computed (isolated molecules, 298.15 K, bond dissociation enthalpies in kcal/mol, machine-learned potential, ±0.5 kcal/mol):

CC(=O)CC(N)CO + hydrogen ([H][H]) -> acetone (CC(C)=O) + ethanolamine (NCCO)
Broken: C-C in CC(=O)CC(N)CO 80.0, H-H in hydrogen ([H][H]) 104.1
Formed: C-H in acetone (CC(C)=O) 96.4, C-H in ethanolamine (NCCO) 93.5
ΔH = 184.1 - 189.9 = -5.8 kcal/mol

CC(=O)CCC(N)OC(F)(F)F + hydrogen sulfide (S) -> CC(=O)CCS + NCOC(F)(F)F
Broken: C-C in CC(=O)CCC(N)OC(F)(F)F 92.6, S-H in hydrogen sulfide (S) 90.9
Formed: C-S in CC(=O)CCS 75.6, C-H in NCOC(F)(F)F 98.7
ΔH = 183.5 - 174.3 = 9.2 kcal/mol

CC(=O)NC(C)N + hydrogen chloride (Cl) -> CC(N)Cl + acetamide (CC(N)=O)
Broken: C-N in CC(=O)NC(C)N 92.0, Cl-H in hydrogen chloride (Cl) 103.0
Formed: C-Cl in CC(N)Cl 83.2, N-H in acetamide (CC(N)=O) 111.6
ΔH = 195.0 - 194.8 = 0.2 kcal/mol

CC(=O)NCC(N)CC(=O)O + hydrogen chloride (Cl) -> CC(=O)NCCl + NCCC(=O)O
Broken: C-C in CC(=O)NCC(N)CC(=O)O 80.2, Cl-H in hydrogen chloride (Cl) 103.0
Formed: C-Cl in CC(=O)NCCl 77.1, C-H in NCCC(=O)O 92.2
ΔH = 183.2 - 169.3 = 13.9 kcal/mol

CC(=O)NCC(N)CF + hydrogen chloride (Cl) -> NC(CF)CCl + acetamide (CC(N)=O)
Broken: C-N in CC(=O)NCC(N)CF 97.2, Cl-H in hydrogen chloride (Cl) 103.0
Formed: C-Cl in NC(CF)CCl 84.8, N-H in acetamide (CC(N)=O) 111.6
ΔH = 200.2 - 196.4 = 3.8 kcal/mol

CC(=O)NCC(N)c1ccco1 + hydrogen chloride (Cl) -> CC(=O)NCC(N)(Cl)c1ccco1 + hydrogen ([H][H])
Broken: C-H in CC(=O)NCC(N)c1ccco1 78.5, Cl-H in hydrogen chloride (Cl) 103.0
Formed: C-Cl in CC(=O)NCC(N)(Cl)c1ccco1 67.8, H-H in hydrogen ([H][H]) 104.1
ΔH = 181.5 - 171.9 = 9.6 kcal/mol

CC(=O)NCCN + hydrogen peroxide (OO) -> hydroxylamine (NO) + CC(=O)NCCO
Broken: N-C in CC(=O)NCCN 87.9, O-O in hydrogen peroxide (OO) 50.1
Formed: N-O in hydroxylamine (NO) 63.6, C-O in CC(=O)NCCO 96.8
ΔH = 138.0 - 160.4 = -22.4 kcal/mol

CC(=O)OCC(C)N + hydrogen fluoride (F) -> CC(=O)OCF + ethylamine (CCN)
Broken: C-C in CC(=O)OCC(C)N 83.5, F-H in hydrogen fluoride (F) 136.3
Formed: C-F in CC(=O)OCF 115.0, C-H in ethylamine (CCN) 91.7
ΔH = 219.8 - 206.7 = 13.1 kcal/mol